## Computed electron affinities of radicals (gas phase, 298.15 K, ±0.02 eV)

radical: anion; electron affinity (eV)
- COC1CCN(C[NH])C1: COC1CCN(C[NH-])C1; 1.110